Distorted molecules, calculated forces (eV/Å, ±0.009) and positions (Å). Atoms in the order of the SMILES, hydrogens last

CC(=O)N/C=C/C=C/C=C\c1ccc(Cl)cc1:

Energy above the relaxed shape: 10.055 eV

| atom | Fx (eV/Å) | Fy (eV/Å) | Fz (eV/Å) | x (Å) | y (Å) | z (Å) |
| --- | --- | --- | --- | --- | --- | --- |
| C1 | -0.471 | 8.419 | -0.284 | 3.494 | -2.409 | -5.018 |
| C2 | -8.484 | 0.728 | 8.162 | 2.899 | -2.967 | -3.972 |
| O3 | 1.566 | 0.807 | -0.538 | 2.495 | -4.094 | -3.729 |
| N4 | -2.972 | -7.897 | 3.216 | 2.327 | -1.814 | -3.122 |
| C5 | 11.767 | -13.091 | -15.321 | 1.254 | -2.049 | -1.829 |
| C6 | -4.801 | 17.308 | 7.843 | 0.796 | -1.220 | -1.199 |
| C7 | -3.584 | 1.033 | 6.320 | 0.055 | -1.486 | -0.090 |
| C8 | -1.095 | -3.676 | -0.876 | -0.426 | -0.508 | 0.845 |
| C9 | 7.209 | -7.125 | -7.263 | -1.408 | -0.872 | 1.980 |
| C10 | -1.427 | 7.628 | 2.591 | -1.903 | -0.126 | 2.809 |
| C11 | -0.460 | 1.963 | -6.614 | -1.912 | 1.338 | 2.841 |
| C12 | -0.021 | 3.558 | 5.641 | -2.085 | 2.028 | 1.515 |
| C13 | 1.104 | -3.528 | -1.331 | -2.216 | 3.482 | 1.400 |
| C14 | 0.511 | 0.483 | 7.547 | -1.895 | 4.184 | 2.463 |
| Cl15 | 0.105 | 1.195 | -0.186 | -1.888 | 5.880 | 2.406 |
| C16 | -1.024 | -3.086 | -6.013 | -1.712 | 3.607 | 3.889 |
| C17 | -0.745 | 7.153 | -5.652 | -1.777 | 2.148 | 3.913 |
| H18 | 9.342 | -4.871 | -1.071 | 4.222 | -2.953 | -5.107 |
| H19 | 0.078 | -1.151 | 0.413 | 3.697 | -1.314 | -5.025 |
| H20 | -3.620 | -1.215 | -5.321 | 3.126 | -2.627 | -5.877 |
| H21 | 1.515 | 5.429 | -1.213 | 2.552 | -0.949 | -3.312 |
| H22 | -0.663 | -0.956 | 0.672 | 1.274 | -3.103 | -1.853 |
| H23 | -0.529 | -2.819 | 0.121 | 1.027 | -0.042 | -1.364 |
| H24 | -0.329 | 0.945 | -0.310 | -0.079 | -2.562 | 0.179 |
| H25 | 0.429 | 1.241 | -0.599 | -0.200 | 0.513 | 0.770 |
| H26 | -1.161 | 1.304 | -0.032 | -1.253 | -1.986 | 2.147 |
| H27 | -2.799 | -2.657 | 4.696 | -2.384 | -0.435 | 3.585 |
| H28 | -0.681 | -2.990 | -3.882 | -2.238 | 1.584 | 0.656 |
| H29 | -0.418 | -0.912 | -0.340 | -2.262 | 4.098 | 0.503 |
| H30 | 0.248 | 0.867 | 0.986 | -1.588 | 4.194 | 4.742 |
| H31 | 1.410 | -4.088 | 8.642 | -1.618 | 1.740 | 4.718 |

CN(C)C1=CC1:

Energy above the relaxed shape: 2.323 eV

| atom | Fx (eV/Å) | Fy (eV/Å) | Fz (eV/Å) | x (Å) | y (Å) | z (Å) |
| --- | --- | --- | --- | --- | --- | --- |
| C1 | 1.953 | 0.265 | 4.502 | 1.447 | 0.836 | 0.557 |
| N2 | -3.728 | -2.230 | 2.237 | 0.509 | -0.140 | 0.405 |
| C3 | -3.370 | -1.148 | -3.395 | -0.391 | -0.225 | 1.580 |
| C4 | -1.421 | -1.070 | -5.740 | -0.215 | -0.101 | -0.709 |
| C5 | 2.584 | 2.371 | -0.130 | -0.254 | 0.020 | -2.051 |
| C6 | 8.897 | -4.814 | 0.727 | -1.353 | -0.861 | -1.630 |
| H7 | 3.300 | -0.094 | -3.650 | 2.041 | 0.765 | -0.223 |
| H8 | -1.108 | 1.698 | 0.266 | 1.132 | 1.830 | 0.613 |
| H9 | -0.779 | 0.352 | -1.292 | 2.068 | 0.619 | 1.498 |
| H10 | 2.171 | 1.056 | 0.094 | -1.324 | -0.922 | 1.376 |
| H11 | -0.139 | 1.163 | 0.528 | -0.867 | 0.712 | 1.729 |
| H12 | 1.814 | -0.962 | 2.793 | 0.074 | -0.582 | 2.396 |
| H13 | -1.810 | -1.395 | 2.156 | 0.372 | 0.485 | -2.963 |
| H14 | -7.374 | 2.382 | 1.011 | -2.206 | -0.518 | -1.458 |
| H15 | -0.991 | 2.425 | -0.108 | -1.147 | -2.033 | -1.697 |